# Bond dissociation enthalpy by substituent (computed, isolated molecules, 298.15 K, machine-learned potential, ±2 kJ/mol)

substituent: molecule; product; bond dissociation enthalpy (kJ/mol)
carboxy: O=C(O)CC=C=COc1ccccc1; O=C(O)[CH]C=C=COc1ccccc1 + [H]; 350
ethynyl: C#CCC=C=COc1ccccc1; C#C[CH]C=C=COc1ccccc1 + [H]; 330
H: CC=C=COc1ccccc1; [CH2]C=C=COc1ccccc1 + [H]; 370
amino: NCC=C=COc1ccccc1; N[CH]C=C=COc1ccccc1 + [H]; 324
methoxy: COCC=C=COc1ccccc1; CO[CH]C=C=COc1ccccc1 + [H]; 350
methoxycarbonyl: COC(=O)CC=C=COc1ccccc1; COC(=O)[CH]C=C=COc1ccccc1 + [H]; 344